## Calculated bond dissociation enthalpy by substituent (gas phase, 298.15 K, ±2 kJ/mol)

| substituent | molecule | product | bond dissociation enthalpy (kJ/mol) |
| --- | --- | --- | --- |
| dimethylphosphino | CP(C)CSC(=O)CP(C)C | CP(C)CS[C]=O + [CH2]P(C)C | 331.7 |
| H | CSC(=O)CP(C)C | CS[C]=O + [CH2]P(C)C | 332.8 |
| tert-butyl | CP(C)CC(=O)SCC(C)(C)C | [CH2]P(C)C + CC(C)(C)CS[C]=O | 332.9 |
| fluoromethyl | CP(C)CC(=O)SCCF | [CH2]P(C)C + O=[C]SCCF | 336.6 |
| carboxymethyl | CP(C)CC(=O)SCCC(=O)O | [CH2]P(C)C + O=[C]SCCC(=O)O | 336.6 |
| 4-chlorophenyl | CP(C)CC(=O)SCc1ccc(Cl)cc1 | [CH2]P(C)C + O=[C]SCc1ccc(Cl)cc1 | 341.1 |

| substituent | molecule | product | bond dissociation enthalpy (kJ/mol) |
| --- | --- | --- | --- |
| fluoro | O=C(NCF)c1cccc(S)c1 | O=C(NCF)c1[c]ccc(S)c1 + [H] | 457.4 |
| dimethylamino | CN(C)CNC(=O)c1cccc(S)c1 | CN(C)CNC(=O)c1[c]ccc(S)c1 + [H] | 465.5 |
| tert-butyl | CC(C)(C)CNC(=O)c1cccc(S)c1 | CC(C)(C)CNC(=O)c1[c]ccc(S)c1 + [H] | 465.6 |
| hydroxymethyl | O=C(NCCO)c1cccc(S)c1 | O=C(NCCO)c1[c]ccc(S)c1 + [H] | 465.7 |
| bromo | O=C(NCBr)c1cccc(S)c1 | O=C(NCBr)c1[c]ccc(S)c1 + [H] | 465.9 |
| methoxy | COCNC(=O)c1cccc(S)c1 | COCNC(=O)c1[c]ccc(S)c1 + [H] | 466.1 |
| methylthio | CSCNC(=O)c1cccc(S)c1 | CSCNC(=O)c1[c]ccc(S)c1 + [H] | 466.1 |
| ethyl | CCCNC(=O)c1cccc(S)c1 | CCCNC(=O)c1[c]ccc(S)c1 + [H] | 466.1 |
| H | CNC(=O)c1cccc(S)c1 | CNC(=O)c1[c]ccc(S)c1 + [H] | 466.1 |
| methyl | CCNC(=O)c1cccc(S)c1 | CCNC(=O)c1[c]ccc(S)c1 + [H] | 466.2 |
| amino | NCNC(=O)c1cccc(S)c1 | NCNC(=O)c1[c]ccc(S)c1 + [H] | 466.6 |
| cyano | N#CCNC(=O)c1cccc(S)c1 | N#CCNC(=O)c1[c]ccc(S)c1 + [H] | 466.8 |
| aminomethyl | NCCNC(=O)c1cccc(S)c1 | NCCNC(=O)c1[c]ccc(S)c1 + [H] | 467.1 |
| ethynyl | C#CCNC(=O)c1cccc(S)c1 | C#CCNC(=O)c1[c]ccc(S)c1 + [H] | 467.3 |
| mercapto | O=C(NCS)c1cccc(S)c1 | O=C(NCS)c1[c]ccc(S)c1 + [H] | 467.6 |
| methylsulfonyl | CS(=O)(=O)CNC(=O)c1cccc(S)c1 | CS(=O)(=O)CNC(=O)c1[c]ccc(S)c1 + [H] | 467.7 |
| acetoxy | CC(=O)OCNC(=O)c1cccc(S)c1 | CC(=O)OCNC(=O)c1[c]ccc(S)c1 + [H] | 467.8 |
| carboxy | O=C(O)CNC(=O)c1cccc(S)c1 | O=C(O)CNC(=O)c1[c]ccc(S)c1 + [H] | 468.3 |
| hydroxy | O=C(NCO)c1cccc(S)c1 | O=C(NCO)c1[c]ccc(S)c1 + [H] | 468.5 |
| acetamido | CC(=O)NCNC(=O)c1cccc(S)c1 | CC(=O)NCNC(=O)c1[c]ccc(S)c1 + [H] | 469.0 |